Isomers (computed, gas phase, 298.15 K, from a machine-learned potential, ±0.2 kcal/mol)

C10H12O

isomer: ΔH relative to the lowest isomer listed (kcal/mol)
C=C/C=C/C=C/C=C/[C@H]1CO1: 0.0
C=C/C=C/C=C\C=C\[C@H]1CO1: 1.5
C=C/C=C/C=C/C=C\[C@H]1CO1: 1.5
C=C\C=C/C=C/C=C\[C@H]1CO1: 3.1

C6H9BO2

C=C/C=C/C=C/B(O)O: 0.0
C=C/C=C/C=C\B(O)O: 1.3
C=C/C=C\C=C\B(O)O: 1.6
C=C/C=C\C=C/B(O)O: 3.4